## Tautomeric equilibria, calculated (gas phase, 298.15 K, machine-learned potential, ±0.5 kcal/mol)

tautomer A: tautomer B, ΔH (A to B) (kcal/mol), ΔG (A to B) (kcal/mol)
CC(C)=c1cnc(=CO)nc1: CC(C)c1cnc(C=O)nc1, -16.4, -16.2